Calculated bonds broken and formed (gas phase, 298.15 K, bond dissociation enthalpies in kJ/mol, ±2 kJ/mol):

CCC(Br)S(C)(=O)=O + Cl -> CCCl + CS(=O)(=O)CBr: ΔH 39.9 kJ/mol
  broken: C-C in CCC(Br)S(C)(=O)=O 377.1, Cl-H in Cl 431.1
  formed: C-Cl in CCCl 354.2, C-H in CS(=O)(=O)CBr 414.1